# Enthalpies of homolysis of CC1CC(Cl)CO1, calculated (isolated molecules, 298.15 K, ±1.8 kJ/mol)

{"bond": "C-C", "radicals_formed": "[CH3] + ClC1C[CH]OC1", "enthalpy_of_homolysis_kj_per_mol": 362.9}
{"bond": "C-Cl", "radicals_formed": "CC1C[CH]CO1 + [Cl]", "enthalpy_of_homolysis_kj_per_mol": 346.7}
{"bond": "C-H", "radicals_formed": "[CH2]C1CC(Cl)CO1 + [H]", "enthalpy_of_homolysis_kj_per_mol": 429.1}
{"bond": "C-H", "radicals_formed": "C[C]1CC(Cl)CO1 + [H]", "enthalpy_of_homolysis_kj_per_mol": 390.7}
{"bond": "C-H", "radicals_formed": "CC1[CH]C(Cl)CO1 + [H]", "enthalpy_of_homolysis_kj_per_mol": 408.7}
{"bond": "C-H", "radicals_formed": "CC1C[C](Cl)CO1 + [H]", "enthalpy_of_homolysis_kj_per_mol": 403.3}
{"bond": "C-H", "radicals_formed": "CC1CC(Cl)[CH]O1 + [H]", "enthalpy_of_homolysis_kj_per_mol": 376.7}